**Conformers of CCc1cc(C(N)=O)no1, calculated (isolated molecules, atoms numbered as in the SMILES, hydrogens last, ±0.1 kcal/mol)**

conformer  shape                                                  energy above the lowest (kcal/mol)
1          C1-C2-C3-C4 -115°; C4-C5-C6-N7 180°; C5-C6-N7-H17 1°   0.00
2          C1-C2-C3-C4 -113°; C4-C5-C6-N7 29°; C5-C6-N7-H17 172°  6.69

18
CCc1cc(C(N)=O)no1 conformer 1, 0.00 kcal/mol
C 1.6320 0.5680 -2.5596
C 1.7910 -0.3895 -1.3802
C 0.6462 -0.3227 -0.4364
C 0.5091 0.0716 0.8535
C -0.8701 -0.1168 1.1142
C -1.5846 0.1553 2.3939
N -2.9086 -0.1079 2.3663
O -0.9854 0.5816 3.3623
N -1.5092 -0.5832 0.0706
O -0.5539 -0.7169 -0.9205
H 2.4800 0.4791 -3.2355
H 0.7247 0.3451 -3.1168
H 1.5747 1.5987 -2.2141
H 1.8851 -1.4141 -1.7426
H 2.6957 -0.1600 -0.8199
H 1.2560 0.4387 1.5316
H -3.3367 -0.4703 1.5344
H -3.4461 0.0433 3.1989

18
CCc1cc(C(N)=O)no1 conformer 2, 6.69 kcal/mol
C -2.7896 -1.1422 0.0866
C -2.1846 0.1974 -0.3296
C -0.7074 0.1287 -0.4706
C 0.3306 0.6854 0.2026
C 1.4783 0.1801 -0.4687
C 2.9219 0.4398 -0.1786
N 3.1695 0.7099 1.1386
O 3.7780 0.4521 -1.0324
N 1.1555 -0.6199 -1.4537
O -0.2314 -0.6564 -1.4549
H -2.3979 -1.4597 1.0515
H -3.8716 -1.0596 0.1662
H -2.5569 -1.9126 -0.6451
H -2.6118 0.5179 -1.2806
H -2.4153 0.9669 0.4054
H 0.2850 1.3798 1.0215
H 4.1368 0.7683 1.4033
H 2.5108 0.4242 1.8388